Proton affinities of CSCC=CCC(C)C, computed (isolated molecules, 298.15 K, machine-learned potential, ±0.5 kcal/mol)

ion formed	atom	proton affinity (kcal/mol)
C[SH+]CC=CCC(C)C	S	204.7